Bond dissociation enthalpy by substituent, computed (isolated molecules, 298.15 K, from a machine-learned potential, ±1.9 kJ/mol):

substituent,molecule,product,bond dissociation enthalpy (kJ/mol)
formyl,CCCC(O)C=O,CCC[CH]C=O + [OH],366.1
methylthio,CCCC(O)SC,CCC[CH]SC + [OH],378.6
carbamoyl,CCCC(O)C(N)=O,CCC[CH]C(N)=O + [OH],382.8
benzyl,CCCC(O)Cc1ccccc1,CCC[CH]Cc1ccccc1 + [OH],405.5
allyl,C=CCC(O)CCC,C=CC[CH]CCC + [OH],407.2
methoxymethyl,CCCC(O)COC,CCC[CH]COC + [OH],410.1
methoxy,CCCC(O)OC,CCC[CH]OC + [OH],415.6
hydroxy,CCCC(O)O,CCC[CH]O + [OH],419.6